# Conformers, calculated (isolated molecules, atoms numbered as in the SMILES, hydrogens last, ±0.1 kcal/mol)

## C(=N/c1cccnn1)/[C@H]1CCNC1

conformer: shape | energy above the lowest (kcal/mol)
- 1: C1-N2-C3-C4 133°; N2-C1-C9-C10 104° | 0.00
- 2: C1-N2-C3-C4 -132°; N2-C1-C9-C10 139° | 0.10
- 3: C1-N2-C3-C4 -131°; N2-C1-C9-C10 139° | 0.10
- 4: C1-N2-C3-C4 132°; N2-C1-C9-C10 110° | 0.47

## O=Cc1coc(/C=N/O)n1

- 1: O1-C2-C3-C4 0°; O5-C6-C7-N8 1°; C7-N8-O9-H14 -180° | 0.00
- 2: O1-C2-C3-C4 0°; O5-C6-C7-N8 -180°; C7-N8-O9-H14 180° | 1.81
- 3: O1-C2-C3-C4 -180°; O5-C6-C7-N8 0°; C7-N8-O9-H14 180° | 2.06
- 4: O1-C2-C3-C4 179°; O5-C6-C7-N8 179°; C7-N8-O9-H14 -180° | 4.29

## C=CC[C@H](CN)c1ccc(C#N)cc1

- 1: C1-C2-C3-C4 116°; C2-C3-C4-C5 -176°; C3-C4-C5-N6 174°; C4-C5-N6-H23 67°; C3-C4-C7-C8 -121° | 0.00
- 2: C1-C2-C3-C4 -122°; C2-C3-C4-C5 -175°; C3-C4-C5-N6 -64°; C4-C5-N6-H23 -75°; C3-C4-C7-C8 -142° | 0.57
- 3: C1-C2-C3-C4 121°; C2-C3-C4-C5 -65°; C3-C4-C5-N6 177°; C4-C5-N6-H23 -62°; C3-C4-C7-C8 64° | 0.63
- 4: C1-C2-C3-C4 -116°; C2-C3-C4-C5 -171°; C3-C4-C5-N6 64°; C4-C5-N6-H23 -170°; C3-C4-C7-C8 -119° | 0.67
- 5: C1-C2-C3-C4 116°; C2-C3-C4-C5 -176°; C3-C4-C5-N6 64°; C4-C5-N6-H23 57°; C3-C4-C7-C8 -119° | 1.08

## ON[C@H]1CCC[C@H]1/N=C/c1[nH]nnc1O

- 1: H16-O1-N2-C3 -127°; O1-N2-C3-C4 -172°; C6-C7-N8-C9 -139°; N8-C9-C10-N11 179°; N13-C14-O15-H28 179°; hydrogen bond O15-H···N8 1.97 Å | 0.00
- 2: H16-O1-N2-C3 -128°; O1-N2-C3-C4 -173°; C6-C7-N8-C9 -134°; N8-C9-C10-N11 -1°; N13-C14-O15-H28 0° | 0.04
- 3: H16-O1-N2-C3 -127°; O1-N2-C3-C4 -173°; C6-C7-N8-C9 -130°; N8-C9-C10-N11 0°; N13-C14-O15-H28 1° | 0.06
- 4: H16-O1-N2-C3 -126°; O1-N2-C3-C4 80°; C6-C7-N8-C9 -114°; N8-C9-C10-N11 -2°; N13-C14-O15-H28 -1° | 1.21

## ON[C@H]1CCC[C@H]1/N=C\c1[nH]nnc1O

- 1: H16-O1-N2-C3 128°; O1-N2-C3-C4 62°; C6-C7-N8-C9 -143°; N8-C9-C10-N11 -38°; N13-C14-O15-H28 -1° | 0.00
- 2: H16-O1-N2-C3 -72°; O1-N2-C3-C4 -41°; C6-C7-N8-C9 -143°; N8-C9-C10-N11 -43°; N13-C14-O15-H28 -1°; hydrogen bond O1-H···N8 2.15 Å | 1.50
- 3: H16-O1-N2-C3 -128°; O1-N2-C3-C4 -176°; C6-C7-N8-C9 -85°; N8-C9-C10-N11 9°; N13-C14-O15-H28 1° | 2.45
- 4: H16-O1-N2-C3 127°; O1-N2-C3-C4 62°; C6-C7-N8-C9 -144°; N8-C9-C10-N11 -38°; N13-C14-O15-H28 174° | 4.30
- 5: H16-O1-N2-C3 126°; O1-N2-C3-C4 57°; C6-C7-N8-C9 -112°; N8-C9-C10-N11 -149°; N13-C14-O15-H28 -2° | 5.10

## ON[C@H]1CCC[C@@H]1/N=C\c1[nH]nnc1O

- 1: H16-O1-N2-C3 -131°; O1-N2-C3-C4 -53°; C6-C7-N8-C9 153°; N8-C9-C10-N11 26°; N13-C14-O15-H28 1° | 0.00
- 2: H16-O1-N2-C3 -128°; O1-N2-C3-C4 -173°; C6-C7-N8-C9 159°; N8-C9-C10-N11 12°; N13-C14-O15-H28 1°; hydrogen bond N11-H···O1 1.84 Å | 0.33
- 3: H16-O1-N2-C3 130°; O1-N2-C3-C4 -69°; C6-C7-N8-C9 131°; N8-C9-C10-N11 29°; N13-C14-O15-H28 2°; hydrogen bond N11-H···O1 1.83 Å | 0.79
- 4: H16-O1-N2-C3 -131°; O1-N2-C3-C4 -53°; C6-C7-N8-C9 152°; N8-C9-C10-N11 28°; N13-C14-O15-H28 -172° | 4.23